# Calculated bond dissociation enthalpy by substituent (gas phase, 298.15 K, machine-learned potential, ±2 kJ/mol)

| substituent | molecule | product | bond dissociation enthalpy (kJ/mol) |
| --- | --- | --- | --- |
| methylsulfonyl | CS(=O)(=O)c1cccc(S(=O)(=O)NCCN)c1 | CS(=O)(=O)c1c[c]cc(S(=O)(=O)NCCN)c1 + [H] | 470.4 |
| tert-butyl | CC(C)(C)c1cccc(S(=O)(=O)NCCN)c1 | CC(C)(C)c1c[c]cc(S(=O)(=O)NCCN)c1 + [H] | 471.3 |
| amino | NCCNS(=O)(=O)c1cccc(N)c1 | NCCNS(=O)(=O)c1c[c]cc(N)c1 + [H] | 471.9 |
| cyclopropyl | NCCNS(=O)(=O)c1cccc(C2CC2)c1 | NCCNS(=O)(=O)c1c[c]cc(C2CC2)c1 + [H] | 472.3 |
| methoxy | COc1cccc(S(=O)(=O)NCCN)c1 | COc1c[c]cc(S(=O)(=O)NCCN)c1 + [H] | 472.4 |
| hydroxymethyl | NCCNS(=O)(=O)c1cccc(CO)c1 | NCCNS(=O)(=O)c1c[c]cc(CO)c1 + [H] | 472.5 |
| H | NCCNS(=O)(=O)c1ccccc1 | NCCNS(=O)(=O)c1c[c]ccc1 + [H] | 473.0 |
| bromo | NCCNS(=O)(=O)c1cccc(Br)c1 | NCCNS(=O)(=O)c1c[c]cc(Br)c1 + [H] | 473.4 |
| formyl | NCCNS(=O)(=O)c1cccc(C=O)c1 | NCCNS(=O)(=O)c1c[c]cc(C=O)c1 + [H] | 474.0 |
| fluoro | NCCNS(=O)(=O)c1cccc(F)c1 | NCCNS(=O)(=O)c1c[c]cc(F)c1 + [H] | 474.2 |
| methoxycarbonyl | COC(=O)c1cccc(S(=O)(=O)NCCN)c1 | COC(=O)c1c[c]cc(S(=O)(=O)NCCN)c1 + [H] | 474.4 |
| cyano | N#Cc1cccc(S(=O)(=O)NCCN)c1 | N#Cc1c[c]cc(S(=O)(=O)NCCN)c1 + [H] | 475.9 |

| substituent | molecule | product | bond dissociation enthalpy (kJ/mol) |
| --- | --- | --- | --- |
| H | N#CC(O)Cc1ccc(F)cc1 | N#CC(O)[CH]c1ccc(F)cc1 + [H] | 381.4 |
| dihydroxyboryl | N#CC(O)(Cc1ccc(F)cc1)B(O)O | N#CC(O)([CH]c1ccc(F)cc1)B(O)O + [H] | 383.8 |
| difluoromethyl | N#CC(O)(Cc1ccc(F)cc1)C(F)F | N#CC(O)([CH]c1ccc(F)cc1)C(F)F + [H] | 386.9 |
| cyano | N#CC(O)(C#N)Cc1ccc(F)cc1 | N#CC(O)(C#N)[CH]c1ccc(F)cc1 + [H] | 387.6 |
| methoxycarbonyl | COC(=O)C(O)(C#N)Cc1ccc(F)cc1 | COC(=O)C(O)(C#N)[CH]c1ccc(F)cc1 + [H] | 388.5 |
| 2-thienyl | N#CC(O)(Cc1ccc(F)cc1)c1cccs1 | N#CC(O)([CH]c1ccc(F)cc1)c1cccs1 + [H] | 391.8 |